# Conformers (calculated, gas phase, atoms numbered as in the SMILES, hydrogens last, machine-learned potential, ±0.1 kcal/mol)

## C#CC/C(O)=C\C=C

conformer: shape | ΔE (kcal/mol)
1: C2-C3-C4-O5 -40°; C3-C4-O5-H12 23°; C4-C6-C7-C8 179° | 0.00
2: C2-C3-C4-O5 -76°; C3-C4-O5-H12 176°; C4-C6-C7-C8 -180° | 0.64
3: C2-C3-C4-O5 36°; C3-C4-O5-H12 -21°; C4-C6-C7-C8 -38° | 2.31
4: C2-C3-C4-O5 -81°; C3-C4-O5-H12 177°; C4-C6-C7-C8 -38° | 2.51
5: C2-C3-C4-O5 53°; C3-C4-O5-H12 -180°; C4-C6-C7-C8 -46° | 4.00

## C#CC/C(O)=C/C=O

1: C2-C3-C4-O5 -180°; C3-C4-O5-H12 -180°; C4-C6-C7-O8 0°; hydrogen bond O5-H···O8 1.66 Å | 0.00
2: C2-C3-C4-O5 -67°; C3-C4-O5-H12 180°; C4-C6-C7-O8 0°; hydrogen bond O5-H···O8 1.67 Å | 1.73

## C#CC/C(O)=C/COC

1: C2-C3-C4-O5 -179°; C3-C4-O5-H13 -172°; C4-C6-C7-O8 -33°; C6-C7-O8-C9 -72°; hydrogen bond O5-H···O8 1.85 Å | 0.00
2: C2-C3-C4-O5 -179°; C3-C4-O5-H13 -180°; C4-C6-C7-O8 -1°; C6-C7-O8-C9 180°; hydrogen bond O5-H···O8 1.80 Å | 0.30
3: C2-C3-C4-O5 70°; C3-C4-O5-H13 -170°; C4-C6-C7-O8 -33°; C6-C7-O8-C9 -71°; hydrogen bond O5-H···O8 1.85 Å | 1.14
4: C2-C3-C4-O5 -65°; C3-C4-O5-H13 -173°; C4-C6-C7-O8 -34°; C6-C7-O8-C9 -73°; hydrogen bond O5-H···O8 1.86 Å | 1.59
5: C2-C3-C4-O5 -66°; C3-C4-O5-H13 -178°; C4-C6-C7-O8 -9°; C6-C7-O8-C9 177°; hydrogen bond O5-H···O8 1.81 Å | 1.86

## C#CC/C(O)=C/Cl

1: C2-C3-C4-O5 -180°; C3-C4-O5-H11 -180° | 0.00
2: C2-C3-C4-O5 -65°; C3-C4-O5-H11 179° | 1.38
3: C2-C3-C4-O5 -47°; C3-C4-O5-H11 23° | 4.02
4: C2-C3-C4-O5 -180°; C3-C4-O5-H11 0° | 5.55

## C#CC/C(O)=C/O

1: C2-C3-C4-O5 -53°; C3-C4-O5-H11 39°; C4-C6-O7-H13 1° | 0.00
2: C2-C3-C4-O5 179°; C3-C4-O5-H11 -180°; C4-C6-O7-H13 -153° | 0.48
3: C2-C3-C4-O5 -180°; C3-C4-O5-H11 179°; C4-C6-O7-H13 179° | 0.55
4: C2-C3-C4-O5 -64°; C3-C4-O5-H11 180°; C4-C6-O7-H13 142° | 1.82
5: C2-C3-C4-O5 -179°; C3-C4-O5-H11 -1°; C4-C6-O7-H13 0° | 2.31

## C#CC/C(O)=C\O

1: C2-C3-C4-O5 -47°; C3-C4-O5-H11 37°; C4-C6-O7-H13 -158° | 0.00
2: C2-C3-C4-O5 -175°; C3-C4-O5-H11 -177°; C4-C6-O7-H13 -3° | 0.19
3: C2-C3-C4-O5 -51°; C3-C4-O5-H11 47°; C4-C6-O7-H13 1° | 1.67
4: C2-C3-C4-O5 -66°; C3-C4-O5-H11 177°; C4-C6-O7-H13 -133° | 2.09